Conformers (computed, gas phase, atoms numbered as in the SMILES, hydrogens last, machine-learned potential, ±0.1 kcal/mol)

CCC(CC(=O)O)(OC)OC

| conformer | shape | ΔE (kcal/mol) |
| --- | --- | --- |
| 1 | C1-C2-C3-C4 60°; C2-C3-C4-C5 61°; C3-C4-C5-O6 -79°; C4-C5-O7-H19 -179°; C2-C3-O8-C9 -56° | 0.00 |
| 2 | C1-C2-C3-C4 -54°; C2-C3-C4-C5 -52°; C3-C4-C5-O6 130°; C4-C5-O7-H19 7°; C2-C3-O8-C9 -55°; hydrogen bond O7-H···O8 1.84 Å | 0.17 |
| 3 | C1-C2-C3-C4 53°; C2-C3-C4-C5 62°; C3-C4-C5-O6 -65°; C4-C5-O7-H19 180°; C2-C3-O8-C9 -179° | 1.17 |
| 4 | C1-C2-C3-C4 -66°; C2-C3-C4-C5 66°; C3-C4-C5-O6 -135°; C4-C5-O7-H19 -10°; C2-C3-O8-C9 179°; hydrogen bond O7-H···O10 1.80 Å | 1.22 |
| 5 | C1-C2-C3-C4 57°; C2-C3-C4-C5 147°; C3-C4-C5-O6 84°; C4-C5-O7-H19 179°; C2-C3-O8-C9 -180° | 2.78 |

C1CN[C@H]2CC[C@H]3SCC[C@]32C1

| conformer | shape | ΔE (kcal/mol) |
| --- | --- | --- |
| 1 | C5 on C4 equatorial; C10 on C11 axial; C7 on C11 equatorial | 0.00 |
| 2 | C5 on C4 equatorial; C10 on C11 axial; C7 on C11 equatorial | 0.87 |
| 3 | differs in other angles | 5.87 |

C1CN[C@H]2CC[C@H]3SCC[C@@]32C1

| conformer | shape | ΔE (kcal/mol) |
| --- | --- | --- |
| 1 | C5 on C4 axial; C10 on C11 axial; C7 on C11 equatorial | 0.00 |
| 2 | differs in other angles | 3.87 |
| 3 | differs in other angles | 6.99 |

C1CN[C@H]2CC[C@@H]3SCC[C@]23C1

| conformer | shape | ΔE (kcal/mol) |
| --- | --- | --- |
| 1 | C5 on C4 equatorial; C10 on C11 equatorial; C7 on C11 axial | 0.00 |
| 2 | C5 on C4 axial; C10 on C11 axial; C7 on C11 equatorial | 0.44 |
| 3 | C5 on C4 axial; C10 on C11 axial; C7 on C11 equatorial | 1.52 |
| 4 | differs in other angles | 2.19 |

C1CN[C@H]2CC[C@@H]3SCC[C@@]23C1

| conformer | shape | ΔE (kcal/mol) |
| --- | --- | --- |
| 1 | C5 on C4 equatorial; C10 on C11 axial; C7 on C11 equatorial | 0.00 |
| 2 | differs in other angles | 2.71 |

CCO[C@](O)(Cl)[C@](N)(c1nccnc1C(=O)O)S(=O)(=O)CCBr

| conformer | shape | ΔE (kcal/mol) |
| --- | --- | --- |
| 1 | C1-C2-O3-C4 172°; C2-O3-C4-O5 44°; O3-C4-O5-H29 174°; O3-C4-C7-N8 68°; C4-C7-N8-H30 -114°; hydrogen bond O5-H···O19 1.75 Å; hydrogen bond N8-H···N10 1.96 Å | 0.00 |
| 2 | C1-C2-O3-C4 -147°; C2-O3-C4-O5 58°; O3-C4-O5-H29 61°; O3-C4-C7-N8 -164°; C4-C7-N8-H30 -128°; hydrogen bond O5-H···O20 1.89 Å; hydrogen bond N8-H···N10 2.05 Å | 0.41 |
| 3 | C1-C2-O3-C4 -166°; C2-O3-C4-O5 53°; O3-C4-O5-H29 58°; O3-C4-C7-N8 88°; C4-C7-N8-H30 -161°; hydrogen bond O5-H···O16 1.64 Å | 1.81 |
| 4 | C1-C2-O3-C4 172°; C2-O3-C4-O5 53°; O3-C4-O5-H29 -85°; O3-C4-C7-N8 78°; C4-C7-N8-H30 170°; hydrogen bond O17-H···N8 1.71 Å | 3.52 |
| 5 | C1-C2-O3-C4 168°; C2-O3-C4-O5 51°; O3-C4-O5-H29 -163°; O3-C4-C7-N8 -163°; C4-C7-N8-H30 69°; hydrogen bond N8-H···O20 2.22 Å | 4.69 |